**Reaction enthalpies from bond strengths (computed, isolated molecules, 298.15 K, bond dissociation enthalpies in kJ/mol, from a machine-learned potential, ±2 kJ/mol)**

CC(C)(C)c1ccc(C(F)(F)F)o1 + [H][H] (hydrogen) → CC(C)(C)c1ccco1 (2-tert-butylfuran) + FC(F)F (fluoroform)
Broken: C-C in CC(C)(C)c1ccc(C(F)(F)F)o1 485.8, H-H in [H][H] (hydrogen) 435.4
Formed: C-H in CC(C)(C)c1ccco1 (2-tert-butylfuran) 500.1, C-H in FC(F)F (fluoroform) 446.1
ΔH = 921.2 - 946.2 = -25.0 kJ/mol

CC(C)(C)c1ccc(C(N)=O)o1 + O (water) → CO (methanol) + CC(C)c1ccc(C(N)=O)o1
Broken: C-C in CC(C)(C)c1ccc(C(N)=O)o1 302.6, O-H in O (water) 496.4
Formed: C-O in CO (methanol) 384.1, C-H in CC(C)c1ccc(C(N)=O)o1 341.6
ΔH = 799.0 - 725.7 = 73.3 kJ/mol

CC(C)(C)c1ccc(O)o1 + N (ammonia) → CC(C)(C)c1ccc(N)o1 + O (water)
Broken: C-O in CC(C)(C)c1ccc(O)o1 491.2, N-H in N (ammonia) 448.6
Formed: C-N in CC(C)(C)c1ccc(N)o1 461.8, O-H in O (water) 496.4
ΔH = 939.8 - 958.2 = -18.4 kJ/mol

CC(C)(C)c1ccc([N+](=O)[O-])o1 + [H][H] (hydrogen) → CC(C)c1ccc([N+](=O)[O-])o1 + C (methane)
Broken: C-C in CC(C)(C)c1ccc([N+](=O)[O-])o1 300.7, H-H in [H][H] (hydrogen) 435.4
Formed: C-H in CC(C)c1ccc([N+](=O)[O-])o1 339.4, C-H in C (methane) 438.0
ΔH = 736.1 - 777.4 = -41.3 kJ/mol